# Computed electron affinities of radicals (isolated molecules, 298.15 K, machine-learned potential, ±0.7 kcal/mol)

radical,anion,electron affinity (kcal/mol)
FC(F)(NCC12CCCC1CCOC[N]2)n1ccnc1,FC(F)(NCC12CCCC1CCOC[N-]2)n1ccnc1,48.5
FC(F)([N]CC12CCCC1CCOCN2)n1ccnc1,FC(F)([N-]CC12CCCC1CCOCN2)n1ccnc1,68.8